Reaction enthalpies from bond strengths, calculated (gas phase, 298.15 K, bond dissociation enthalpies in kJ/mol, machine-learned potential, ±1.8 kJ/mol)

NCC=NCF + C (methane) -> CCN=CCN + F (hydrogen fluoride)
Broken: C-F in NCC=NCF 441.7, C-H in C (methane) 438.0
Formed: C-C in CCN=CCN 331.3, F-H in F (hydrogen fluoride) 570.3
ΔH = 879.7 - 901.6 = -21.9 kJ/mol